Calculated positions (Å) and forces (eV/Å, ±0.009), distorted molecules. Atoms in the order of the SMILES, hydrogens last

# C=CC/C=N/OC(=O)COC(F)(F)F

Energy above the relaxed shape: 0.29 eV

atom x y z Fx Fy Fz
C1 4.35 -2.03 -0.21 -0.50 -1.87 -2.06
C2 3.02 -1.93 -0.19 -0.47 1.02 0.25
C3 2.27 -0.93 0.71 1.54 -0.48 -0.57
C4 1.62 0.13 -0.09 -0.49 0.43 -0.44
N5 0.35 0.22 -0.11 0.69 -0.59 0.53
O6 -0.03 1.28 -0.90 -1.19 0.90 -0.66
C7 -1.42 1.45 -0.98 1.12 0.21 -0.58
O8 -1.85 2.33 -1.65 0.10 -0.13 0.20
C9 -2.22 0.45 -0.21 0.73 -0.72 0.32
O10 -3.57 0.68 -0.40 -1.38 -0.66 -1.15
C11 -4.21 1.35 0.53 -1.26 1.33 0.90
F12 -3.62 2.50 0.80 0.64 0.89 0.19
F13 -5.47 1.66 0.16 0.88 -0.87 -0.15
F14 -4.28 0.71 1.71 -0.09 -0.50 -0.08
H15 4.94 -1.47 0.44 1.00 0.76 0.92
H16 4.82 -2.73 -0.95 -0.40 0.89 1.07
H17 2.40 -2.47 -0.90 0.08 -0.12 0.07
H18 3.00 -0.46 1.38 -0.37 -0.28 -0.06
H19 1.53 -1.47 1.25 -0.58 -0.19 0.64
H20 2.22 0.84 -0.68 -0.15 -0.27 0.26
H21 -1.94 0.50 0.83 0.06 -0.02 0.44
H22 -2.01 -0.57 -0.55 0.06 0.25 -0.03

Bond to hydrogen, length, relaxed length, force on H away from its neighbour:
C1–H15 1.04 1.08 1.55
C1–H16 1.12 1.07 -1.43
C2–H17 1.09 1.08 -0.03
C3–H18 1.10 1.10 -0.40
C3–H19 1.06 1.09 0.83
C4–H20 1.10 1.08 -0.40
C9–H21 1.08 1.09 0.44
C9–H22 1.10 1.08 -0.21

# CC(C)CC(=O)O[C@@H](C)CC1CC1

Energy above the relaxed shape: 7.67 eV

atom x y z Fx Fy Fz
C1 2.70 -2.64 0.47 7.47 2.04 -3.24
C2 1.81 -1.48 0.34 0.01 -0.73 2.50
C3 1.63 -0.90 1.73 -4.43 -2.99 3.38
C4 2.40 -0.38 -0.37 1.78 -0.19 -7.11
C5 1.49 0.83 -0.58 -0.49 -17.08 -1.76
O6 1.74 1.82 -0.30 3.95 16.90 3.76
O7 0.26 0.39 -0.92 4.22 -4.87 0.19
C8 -0.51 1.35 -0.93 -11.50 6.73 -6.65
C9 -0.51 2.27 -2.48 -7.36 -3.22 3.82
C10 -2.12 0.76 -0.99 8.45 -5.29 1.69
C11 -2.12 -0.04 0.28 -3.11 0.65 1.73
C12 -2.51 0.73 1.53 1.49 1.25 0.43
C13 -3.58 -0.14 0.96 7.47 -3.17 3.02
H14 3.85 -2.27 0.88 -3.11 -0.89 -0.69
H15 3.05 -3.12 -0.51 -0.85 1.00 0.85
H16 2.47 -3.44 1.00 -1.71 -3.01 2.89
H17 0.97 -1.94 -0.16 -0.91 0.94 0.27
H18 1.13 -1.82 2.44 1.30 2.24 -1.60
H19 0.80 -0.16 1.83 0.78 -0.18 -0.40
H20 2.46 -0.58 2.34 0.54 0.05 -0.70
H21 3.46 -0.13 -0.17 -0.95 0.18 0.69
H22 2.54 -0.82 -1.52 -0.27 1.16 2.26
H23 -0.53 2.23 -0.35 0.83 0.12 2.02
H24 -1.42 3.01 -2.44 1.55 -1.50 -0.06
H25 0.29 2.75 -2.50 6.59 3.81 -0.68
H26 -0.66 1.51 -3.20 -0.02 -0.66 -1.26
H27 -2.17 -0.02 -1.75 -0.27 0.83 -0.81
H28 -2.76 1.46 -0.92 -4.28 4.60 -0.22
H29 -1.45 -0.89 0.42 -0.29 0.11 -0.27
H30 -2.03 0.47 2.49 -0.49 -0.15 -0.65
H31 -2.52 1.84 1.43 -0.37 -1.02 -0.16
H32 -4.33 0.28 0.55 -5.16 2.45 -3.00
H33 -3.64 -1.03 1.57 -0.85 -0.09 -0.25

Bond to hydrogen, length, relaxed length, force on H away from its neighbour:
C1–H14 1.28 1.09 -3.28
C1–H15 1.15 1.09 -1.41
C1–H16 0.99 1.08 4.39
C2–H17 1.08 1.09 0.18
C3–H18 1.27 1.09 -3.04
C3–H19 1.12 1.09 -0.73
C3–H20 1.08 1.09 0.03
C4–H21 1.11 1.08 -0.74
C4–H22 1.24 1.09 -2.54
C8–H23 1.05 1.10 1.20
C9–H24 1.17 1.08 -2.15
C9–H25 0.93 1.09 7.62
C9–H26 1.06 1.09 1.33
C10–H27 1.09 1.09 -0.02
C10–H28 0.95 1.10 6.25
C11–H29 1.09 1.08 -0.30
C12–H30 1.10 1.07 -0.74
C12–H31 1.11 1.08 -1.00
C13–H32 0.95 1.08 6.44
C13–H33 1.08 1.08 -0.02

# O=c1cc([N+](=O)[O-])[nH]c(=O)[nH]1

Energy above the relaxed shape: 1.08 eV

atom x y z Fx Fy Fz
O1 2.38 1.71 -0.47 -0.01 0.00 0.00
C2 1.39 1.08 -0.17 0.00 0.00 0.00
C3 0.81 0.00 -0.97 0.08 0.04 -0.05
C4 -0.28 -0.61 -0.50 0.04 -0.52 -0.75
N5 -0.93 -1.70 -1.24 1.60 -1.45 -3.95
O6 -0.34 -2.10 -2.51 -2.69 1.78 5.71
O7 -1.93 -2.19 -0.72 1.09 0.19 -1.03
N8 -0.90 -0.29 0.67 -0.14 -0.13 -0.04
C9 -0.43 0.71 1.50 0.03 0.08 0.09
O10 -0.97 1.01 2.54 0.01 -0.03 -0.06
N11 0.70 1.34 1.01 0.00 0.02 0.03
H12 1.27 -0.29 -1.90 -0.03 -0.03 0.00
H13 -1.73 -0.80 0.95 0.02 0.06 0.05
H14 1.07 2.08 1.59 -0.01 -0.01 0.00

Bond to hydrogen, length, relaxed length, force on H away from its neighbour:
C3–H12 1.08 1.08 0.00
N8–H13 1.01 1.01 -0.03
N11–H14 1.01 1.01 -0.01

# CN(/C=C\P(C)C)CC=O

Energy above the relaxed shape: 1.41 eV

atom x y z Fx Fy Fz
C1 -1.42 -2.85 -0.60 -0.68 1.65 0.61
N2 -1.25 -1.32 -0.44 1.43 -2.85 -3.84
C3 -0.22 -0.78 -1.24 -1.97 -2.97 0.41
C4 0.51 0.29 -1.13 -0.76 2.46 3.51
P5 0.64 1.50 0.22 -2.48 -1.31 1.07
C6 0.52 3.06 -0.66 1.96 0.77 -0.47
C7 2.35 1.33 0.67 1.04 2.40 1.62
C8 -1.68 -0.78 0.75 5.42 1.49 0.22
C9 -0.62 -0.92 1.88 -4.45 2.09 0.25
O10 0.26 -1.67 1.86 3.31 -2.30 -0.22
H11 -0.77 -3.40 0.09 -0.24 0.20 0.06
H12 -2.50 -3.06 -0.41 0.94 -0.02 -0.05
H13 -1.17 -3.18 -1.61 -0.05 0.39 -0.06
H14 0.03 -1.41 -2.09 -0.41 -0.16 0.11
H15 1.22 0.48 -1.80 2.54 0.33 -3.07
H16 1.27 3.03 -1.50 -0.71 0.42 0.58
H17 -0.46 3.26 -1.05 -0.39 -0.19 -0.10
H18 0.79 3.87 0.05 -0.07 -0.37 -0.52
H19 2.62 2.26 1.35 -0.49 -2.01 -0.97
H20 2.98 1.47 -0.17 0.92 -0.01 -1.17
H21 2.61 0.39 1.15 -0.27 0.08 0.22
H22 -1.86 0.23 0.60 -0.41 2.16 -0.04
H23 -2.51 -1.21 1.03 -4.56 -2.45 1.80
H24 -0.93 -0.37 2.80 0.39 0.22 0.05

Bond to hydrogen, length, relaxed length, force on H away from its neighbour:
C1–H11 1.10 1.09 -0.20
C1–H12 1.12 1.09 -0.91
C1–H13 1.09 1.08 -0.07
C3–H14 1.09 1.08 -0.09
C4–H15 0.99 1.09 3.94
C6–H16 1.13 1.09 -0.92
C6–H17 1.07 1.09 0.36
C6–H18 1.11 1.09 -0.62
C7–H19 1.18 1.09 -2.25
C7–H20 1.06 1.09 1.47
C7–H21 1.09 1.09 -0.04
C8–H22 1.04 1.09 2.18
C8–H23 0.98 1.09 5.47
C9–H24 1.12 1.11 0.04